Bond lengths and angles of CC/N=C(\CCF)OC, computed (isolated molecules, atoms numbered as in the SMILES, hydrogens last)

bond,length (Å)
C1-C2,1.520
C2-N3,1.453
N3=C4,1.263
C4-C5,1.505
C5-C6,1.513
C6-F7,1.390
C4-O8,1.354
O8-C9,1.425

angle,value (degrees)
C1-C2-N3,110.8
C2-N3-C4,120.7
N3-C4-C5,130.3
N3-C4-O8,120.5
C5-C4-O8,109.2
C4-C5-C6,112.2
C5-C6-F7,109.6
C4-O8-C9,115.4